## Interaction energies of CCC(C)(C)Cl and CBr, Cl···Br (computed, gas phase, molecules kept rigid in the shapes that they have in contact, zero with the same shapes far apart, from a machine-learned potential, ±0.004 eV)

{"distance_angstrom": 4.14, "energy_ev": -0.093}
{"distance_angstrom": 4.34, "energy_ev": -0.131}
{"distance_angstrom": 4.54, "energy_ev": -0.141}
{"distance_angstrom": 4.74, "energy_ev": -0.134}
{"distance_angstrom": 4.94, "energy_ev": -0.121}
{"distance_angstrom": 5.24, "energy_ev": -0.097}
{"distance_angstrom": 5.54, "energy_ev": -0.075}
{"distance_angstrom": 6.04, "energy_ev": -0.048}
{"distance_angstrom": 6.54, "energy_ev": -0.031}
{"distance_angstrom": 7.54, "energy_ev": -0.014}
{"distance_angstrom": 8.54, "energy_ev": -0.008}
{"distance_angstrom": 10.54, "energy_ev": -0.003}